# Conformers, calculated (isolated molecules, atoms numbered as in the SMILES, hydrogens last, machine-learned potential, ±0.4 kJ/mol)

## C1CN[C@H]2[C@H]3OCC[C@H]3N[C@H]2C1

conformer: shape | relative energy (kJ/mol)
1: differs in other angles | 0.0
2: differs in other angles | 5.4
3: hydrogen bond N3-H···O6 2.22 Å | 9.0
4: differs in other angles | 19.9
5: differs in other angles | 22.6

## C1CN[C@H]2[C@H]3OCC[C@@H]3N[C@H]2C1

1: C5 on C4 equatorial; N10 on C11 axial | 0.0
2: differs in other angles | 9.0
3: differs in other angles | 25.1

## C1CN[C@H]2[C@@H]3OCC[C@H]3N[C@H]2C1

1: differs in other angles | 0.0
2: C5 on C4 axial; N10 on C11 equatorial | 2.0
3: differs in other angles | 7.2
4: differs in other angles | 7.4
5: differs in other angles | 10.8

## FC(F)(F)Oc1cc2c(o1)S[C@H](/N=C/[C@H]1CC[C@@H](Cl)NC1)N2

1: F1-C2-O5-C6 -66°; C2-O5-C6-C7 84°; S11-C12-N13-C14 -116°; N13-C14-C15-C16 124°; C14 on C15 equatorial; Cl19 on C18 axial | 0.0
2: F1-C2-O5-C6 174°; C2-O5-C6-C7 86°; S11-C12-N13-C14 0°; N13-C14-C15-C16 120°; C14 on C15 equatorial; Cl19 on C18 axial | 2.3
3: F1-C2-O5-C6 -56°; C2-O5-C6-C7 -87°; S11-C12-N13-C14 11°; N13-C14-C15-C16 -5°; C14 on C15 equatorial; Cl19 on C18 axial | 5.1
4: F1-C2-O5-C6 60°; C2-O5-C6-C7 -2°; S11-C12-N13-C14 -2°; N13-C14-C15-C16 119°; C14 on C15 equatorial; Cl19 on C18 axial | 7.9
5: F1-C2-O5-C6 -65°; C2-O5-C6-C7 88°; S11-C12-N13-C14 109°; N13-C14-C15-C16 -5°; C14 on C15 equatorial; Cl19 on C18 axial | 12.5